## Calculated conformers (gas phase, atoms numbered as in the SMILES, hydrogens last, machine-learned potential, ±0.4 kJ/mol)

### CC(=O)CCC(=N)OCS

conformer: shape | relative energy (kJ/mol)
- 1: C1-C2-C4-C5 -163°; C2-C4-C5-C6 71°; C4-C5-C6-N7 -99°; C5-C6-O8-C9 -171°; C6-O8-C9-S10 75° | 0.0
- 2: C1-C2-C4-C5 179°; C2-C4-C5-C6 -179°; C4-C5-C6-N7 -112°; C5-C6-O8-C9 -176°; C6-O8-C9-S10 77° | 4.3
- 3: C1-C2-C4-C5 -168°; C2-C4-C5-C6 75°; C4-C5-C6-N7 -92°; C5-C6-O8-C9 -177°; C6-O8-C9-S10 173° | 12.9

### CCCNC(=O)c1cccc(CC)c1

- 1: C1-C2-C3-N4 -179°; C2-C3-N4-C5 78°; C3-N4-C5-O6 5°; N4-C5-C7-C8 -24°; C10-C11-C12-C13 90° | 0.0
- 2: C1-C2-C3-N4 -63°; C2-C3-N4-C5 -78°; C3-N4-C5-O6 -5°; N4-C5-C7-C8 -155°; C10-C11-C12-C13 -87° | 0.9
- 3: C1-C2-C3-N4 62°; C2-C3-N4-C5 -105°; C3-N4-C5-O6 0°; N4-C5-C7-C8 -25°; C10-C11-C12-C13 99° | 1.1
- 4: C1-C2-C3-N4 62°; C2-C3-N4-C5 77°; C3-N4-C5-O6 4°; N4-C5-C7-C8 156°; C10-C11-C12-C13 -93° | 1.1
- 5: C1-C2-C3-N4 63°; C2-C3-N4-C5 -99°; C3-N4-C5-O6 -3°; N4-C5-C7-C8 -153°; C10-C11-C12-C13 -87° | 1.4

### CS[C@H]1C=C1[C@@H]1CO1

- 1: C1-S2-C3-C4 -142°; C4-C5-C6-C7 -148° | 0.0
- 2: C1-S2-C3-C4 -147°; C4-C5-C6-C7 67° | 4.6
- 3: C1-S2-C3-C4 -149°; C4-C5-C6-C7 68° | 4.6
- 4: C1-S2-C3-C4 87°; C4-C5-C6-C7 68° | 5.1
- 5: C1-S2-C3-C4 89°; C4-C5-C6-C7 -23° | 11.9